Geometry (calculated, isolated molecules, Å, at the energy minimum):

17
C6H9ClO
C -1.543 1.297 0.521
H -0.501 -0.073 -2.416
C 2.129 -1.753 -0.513
C -1.064 0.502 -1.700
H -1.903 1.088 -2.049
H 0.076 -1.027 0.864
H 1.147 0.344 0.600
H 2.560 -2.243 -1.381
Cl -0.314 0.826 2.933
H 2.885 -1.115 -0.046
O 1.031 -0.994 -0.961
C 0.421 -0.313 0.106
H -2.358 1.833 0.047
H -2.174 2.143 2.342
C -1.469 1.500 1.841
H 1.816 -2.511 0.211
C -0.739 0.496 -0.399
SMILES: C=C(/C=C\Cl)COC